Calculated electron affinities of radicals (isolated molecules, 298.15 K, ±2 kJ/mol)

{"radical": "[NH]Cc1nc([N+](=O)[O-])cs1", "anion": "[NH-]Cc1nc([N+](=O)[O-])cs1", "electron_affinity_kj_per_mol": 190}
{"radical": "O=C(C=CCO)[C]1CO1", "anion": "O=C(C=CCO)[C-]1CO1", "electron_affinity_kj_per_mol": 206}
{"radical": "O=C([N]c1ccco1)NC1CC1", "anion": "O=C([N-]c1ccco1)NC1CC1", "electron_affinity_kj_per_mol": 211}
{"radical": "COC(=O)[CH]C([SiH3])(OC)OC", "anion": "COC(=O)[CH-]C([SiH3])(OC)OC", "electron_affinity_kj_per_mol": 227}
{"radical": "[O]CC=CC(=O)C1CO1", "anion": "O=C(C=CC[O-])C1CO1", "electron_affinity_kj_per_mol": 236}
{"radical": "O=C([N]C1CC1)Nc1ccco1", "anion": "O=C([N-]C1CC1)Nc1ccco1", "electron_affinity_kj_per_mol": 244}